Proton affinities of COC(Cc1ccc([N+](=O)[O-])cc1)=NCP(C)C, computed (gas phase, 298.15 K, from a machine-learned potential, ±3 kJ/mol)

ion formed: atom | proton affinity (kJ/mol)
- COC(Cc1ccc([N+](=O)[O-])cc1)=NC[PH+](C)C: P | 966
- COC(Cc1ccc([N+](=O)[O-])cc1)=[NH+]CP(C)C: N | 953